# Calculated bond dissociation enthalpies (isolated molecules, 298.15 K, ±0.6 kcal/mol)

## CC(C)(C)CNC(=O)CCc1ccccc1

bond	radicals formed	bond dissociation enthalpy (kcal/mol)
C-C	[CH2]C(=O)NCC(C)(C)C + [CH2]c1ccccc1	76.0
C-C	C[C](C)C + [CH2]NC(=O)CCc1ccccc1	82.2
C-H	CC(C)(C)CNC(=O)C[CH]c1ccccc1 + [H]	87.5
C-C	[CH3] + C[C](C)CNC(=O)CCc1ccccc1	87.8
C-C	CC(C)(C)CN[C]=O + [CH2]Cc1ccccc1	89.9
C-H	CC(C)(C)[CH]NC(=O)CCc1ccccc1 + [H]	94.2
C-H	CC(C)(C)CNC(=O)[CH]Cc1ccccc1 + [H]	95.0
C-N	CC(C)(C)C[NH] + O=[C]CCc1ccccc1	98.1
C-N	[CH2]C(C)(C)C + [NH]C(=O)CCc1ccccc1	98.7
C-H	[CH2]C(C)(C)CNC(=O)CCc1ccccc1 + [H]	102.2
C-C	[CH2]CC(=O)NCC(C)(C)C + [c]1ccccc1	104.3
N-H	CC(C)(C)C[N]C(=O)CCc1ccccc1 + [H]	106.7
C-H	CC(C)(C)CNC(=O)CCc1c[c]ccc1 + [H]	112.2
C-H	CC(C)(C)CNC(=O)CCc1[c]cccc1 + [H]	112.8
C-H	CC(C)(C)CNC(=O)CCc1cc[c]cc1 + [H]	112.9

## COC(=O)c1nc2ccc(C(=O)O)cc2[nH]1

bond	radicals formed	bond dissociation enthalpy (kcal/mol)
C-O	[CH3] + [O]C(=O)c1nc2ccc(C(=O)O)cc2[nH]1	90.9
C-H	[CH2]OC(=O)c1nc2ccc(C(=O)O)cc2[nH]1 + [H]	99.6
C-O	C[O] + O=[C]c1nc2ccc(C(=O)O)cc2[nH]1	102.4
N-H	COC(=O)C1=Nc2ccc(C(=O)O)cc2[N]1 + [H]	106.2
C-C	COC(=O)c1nc2cc[c]cc2[nH]1 + O=[C]O	107.6
C-O	COC(=O)c1nc2ccc([C]=O)cc2[nH]1 + [OH]	109.4
O-H	COC(=O)c1nc2ccc(C([O])=O)cc2[nH]1 + [H]	109.4
C-C	CO[C]=O + O=C(O)c1ccc2n[c][nH]c2c1	110.0
C-H	COC(=O)c1nc2c[c]c(C(=O)O)cc2[nH]1 + [H]	114.3
C-H	COC(=O)c1nc2ccc(C(=O)O)[c]c2[nH]1 + [H]	115.0
C-H	COC(=O)c1nc2[c]cc(C(=O)O)cc2[nH]1 + [H]	115.1

## CCc1cc(C(=O)OC)no1

bond	radicals formed	bond dissociation enthalpy (kcal/mol)
C-C	[CH3] + [CH2]c1cc(C(=O)OC)no1	78.0
C-H	C[CH]c1cc(C(=O)OC)no1 + [H]	87.0
C-O	CCc1cc(C([O])=O)no1 + [CH3]	89.4
C-H	[CH2]OC(=O)c1cc(CC)on1 + [H]	99.5
C-O	CCc1cc([C]=O)no1 + C[O]	100.4
C-H	[CH2]Cc1cc(C(=O)OC)no1 + [H]	102.5
C-C	CCc1c[c]no1 + CO[C]=O	107.8
C-C	[CH2]C + COC(=O)c1c[c]on1	112.2
C-H	CCc1[c]c(C(=O)OC)no1 + [H]	122.7

## N#CCC(O)(O)Oc1ccccc1

bond	radicals formed	bond dissociation enthalpy (kcal/mol)
C-O	N#CC[C](O)O + [O]c1ccccc1	72.7
C-C	[CH2]C#N + O[C](O)Oc1ccccc1	83.5
C-H	N#C[CH]C(O)(O)Oc1ccccc1 + [H]	96.9
C-O	N#CC[C](O)Oc1ccccc1 + [OH]	103.4
C-O	N#CCC([O])(O)O + [c]1ccccc1	105.7
C-H	N#CCC(O)(O)Oc1c[c]ccc1 + [H]	113.0
C-H	N#CCC(O)(O)Oc1[c]cccc1 + [H]	113.0
O-H	N#CCC([O])(O)Oc1ccccc1 + [H]	113.1
C-H	N#CCC(O)(O)Oc1cc[c]cc1 + [H]	113.4
C-C	[C]#N + [CH2]C(O)(O)Oc1ccccc1	122.4

## O=CC=CC(O)c1ccccc1

bond	radicals formed	bond dissociation enthalpy (kcal/mol)
C-H	O=CC=C[C](O)c1ccccc1 + [H]	63.4
C-C	O=CC=C[CH]O + [c]1ccccc1	71.7
C-O	O=CC=C[CH]c1ccccc1 + [OH]	73.0
C-C	[CH]=CC=O + O[CH]c1ccccc1	87.3
C-H	O=[C]C=CC(O)c1ccccc1 + [H]	90.4
C-C	[CH]=O + [CH]=CC(O)c1ccccc1	98.1
O-H	[O]C(C=CC=O)c1ccccc1 + [H]	107.5
C-H	O=CC=[C]C(O)c1ccccc1 + [H]	109.6
C-H	O=C[C]=CC(O)c1ccccc1 + [H]	110.8
C-H	O=CC=CC(O)c1c[c]ccc1 + [H]	112.8
C-H	O=CC=CC(O)c1[c]cccc1 + [H]	112.8
C-H	O=CC=CC(O)c1cc[c]cc1 + [H]	113.0

## CC(=O)CC#CCC1CC1

bond	radicals formed	bond dissociation enthalpy (kcal/mol)
C-C	C[C]=O + [CH2]C#CCC1CC1	71.4
C-H	CC(=O)[CH]C#CCC1CC1 + [H]	82.8
C-C	[CH3] + O=[C]CC#CCC1CC1	85.4
C-H	CC(=O)CC#C[CH]C1CC1 + [H]	86.1
C-C	[CH2]C#CCC(C)=O + [CH]1CC1	87.5
C-H	[CH2]C(=O)CC#CCC1CC1 + [H]	95.8
C-H	CC(=O)CC#CC[C]1CC1 + [H]	107.0
C-H	CC(=O)CC#CCC1[CH]C1 + [H]	109.0
C-C	[CH2]C(C)=O + [C]#CCC1CC1	118.1
C-C	[C]#CCC(C)=O + [CH2]C1CC1	122.5

## O=C(C=CCCl)Cc1ccccc1

bond	radicals formed	bond dissociation enthalpy (kcal/mol)
C-Cl	[CH2]C=CC(=O)Cc1ccccc1 + [Cl]	65.7
C-C	O=[C]C=CCCl + [CH2]c1ccccc1	71.6
C-H	O=C(C=C[CH]Cl)Cc1ccccc1 + [H]	80.4
C-H	O=C([CH]c1ccccc1)C=CCCl + [H]	83.3
C-C	[CH2]C(=O)C=CCCl + [c]1ccccc1	96.2
C-C	O=[C]Cc1ccccc1 + [CH]=CCCl	96.8
C-C	[CH]=CC(=O)Cc1ccccc1 + [CH2]Cl	99.2
C-H	O=C(C=[C]CCl)Cc1ccccc1 + [H]	108.6
C-H	O=C([C]=CCCl)Cc1ccccc1 + [H]	109.4
C-H	O=C(C=CCCl)Cc1[c]cccc1 + [H]	112.5
C-H	O=C(C=CCCl)Cc1c[c]ccc1 + [H]	112.7
C-H	O=C(C=CCCl)Cc1cc[c]cc1 + [H]	112.8